Relaxed molecules, calculated positions (Å). Atoms in the order of the SMILES, hydrogens last

{"atoms": ["O", "C", "C", "C", "B", "O", "O", "C", "C", "O", "H", "H", "H", "H", "H", "H", "H", "H", "H"],
 "positions": [[-0.2, -0.86, 0.59], [0.16, -0.21, -0.38], [0.26, 1.27, -0.4], [-0.16, 2.13, 0.55], [-0.85, 1.9, 1.95], [-1.11, 0.72, 2.54], [-1.2, 3.06, 2.58], [0.57, -0.91, -1.65], [0.41, -2.42, -1.58], [1.28, -3.0, -0.63], [0.69, 1.66, -1.31], [0.0, 3.17, 0.31], [-0.81, -0.01, 1.97], [-1.62, 2.88, 3.43], [1.61, -0.65, -1.86], [-0.03, -0.49, -2.47], [0.66, -2.86, -2.54], [-0.63, -2.67, -1.35], [0.97, -2.72, 0.24]]}

Bonds of each atom but hydrogen, with their lengths:
O1: C2 1.22
C2: O1 1.22, C3 1.48, C8 1.51
C3: C2 1.48, C4 1.35, H11 1.08
C4: C3 1.35, B5 1.58, H12 1.08
B5: C4 1.58, O6 1.34, O7 1.37
O6: B5 1.34, H13 0.97
O7: B5 1.37, H14 0.97
C8: C2 1.51, C9 1.52, H15 1.09, H16 1.10
C9: C8 1.52, O10 1.41, H17 1.09, H18 1.09
O10: C9 1.41, H19 0.97

Double bonds: O1=C2, C3=C4

C3=C4 Z: C2 and B5 on the same side

SMILES: O=C(/C=C\B(O)O)CCO


{"atoms": ["O", "C", "O", "C", "C", "S", "C", "C", "C", "H", "H", "H", "H", "H", "H", "H", "H"],
 "positions": [[-0.23, -1.35, 2.12], [0.18, -0.23, 2.28], [0.44, 0.25, 3.52], [0.47, 0.8, 1.28], [0.31, 0.65, -0.05], [0.67, 1.98, -1.15], [-0.14, -0.58, -0.71], [-1.22, -0.51, -1.78], [0.18, -0.87, -2.16], [0.23, -0.47, 4.13], [0.82, 1.74, 1.68], [0.84, 2.91, -0.19], [-0.2, -1.43, -0.05], [-1.57, 0.47, -2.06], [-1.96, -1.29, -1.76], [0.41, -1.9, -2.4], [0.76, -0.14, -2.71]]}

Bonds of each atom but hydrogen, with their lengths:
O1: C2 1.20
C2: O1 1.20, O3 1.35, C4 1.46
O3: C2 1.35, H10 0.97
C4: C2 1.46, C5 1.35, H11 1.08
C5: C4 1.35, S6 1.76, C7 1.47
S6: C5 1.76, H12 1.35
C7: C5 1.47, C8 1.52, C9 1.51, H13 1.08
C8: C7 1.52, C9 1.49, H14 1.08, H15 1.08
C9: C7 1.51, C8 1.49, H16 1.08, H17 1.08

Double bonds: O1=C2, C4=C5

C4=C5 E: C2 and S6 on opposite sides

SMILES: O=C(O)/C=C(/S)C1CC1